Proton affinities, calculated (gas phase, 298.15 K, ±0.019 eV)

**C1Cc2nonc21**

{"ion_formed": "C1Cc2[nH+]onc21", "atom": "N", "proton_affinity_ev": 8.420}

**CN(C)C1C=CC1**

{"ion_formed": "C[NH+](C)C1C=CC1", "atom": "N", "proton_affinity_ev": 10.011}